Geometry (calculated, isolated molecules, Å, at the energy minimum)

COC[C@H]1CC[C@H](N(C)C)CC1, C10H21NO

33
C10H21NO
C -3.91 -2.59 -1.51
O -2.60 -2.24 -1.14
C -2.35 -0.87 -1.36
C -0.94 -0.53 -0.94
C -0.61 0.92 -1.27
C 0.80 1.29 -0.85
C 1.01 1.03 0.64
N 2.32 1.52 1.09
C 3.44 0.72 0.64
C 2.38 1.69 2.52
C 0.70 -0.43 0.97
C -0.72 -0.79 0.55
H -4.03 -3.65 -1.31
H -4.08 -2.41 -2.58
H -4.65 -2.03 -0.94
H -3.07 -0.26 -0.79
H -2.50 -0.63 -2.43
H -0.26 -1.18 -1.50
H -0.74 1.10 -2.34
H -1.33 1.57 -0.76
H 1.51 0.69 -1.43
H 1.02 2.34 -1.06
H 0.28 1.65 1.17
H 3.40 0.58 -0.44
H 4.37 1.24 0.87
H 3.49 -0.27 1.11
H 1.57 2.34 2.85
H 2.32 0.75 3.08
H 3.33 2.17 2.79
H 0.83 -0.62 2.04
H 1.40 -1.08 0.44
H -1.44 -0.18 1.12
H -0.94 -1.83 0.78

Rotational constants (GHz): 2.500, 0.377, 0.358

COC[C@H]1CC[C@H](N)CC1, C8H17NO

27
C8H17NO
C 0.81 -3.08 2.65
O 0.66 -1.77 2.16
C -0.18 -1.73 1.02
C -0.29 -0.31 0.53
C 1.07 0.26 0.12
C 0.94 1.68 -0.43
C -0.03 1.74 -1.60
N -0.18 3.12 -2.03
C -1.39 1.19 -1.18
C -1.27 -0.23 -0.64
H 1.46 -3.03 3.51
H 1.24 -3.74 1.90
H -0.16 -3.49 2.96
H -1.17 -2.13 1.28
H 0.24 -2.37 0.23
H -0.68 0.30 1.35
H 1.49 -0.39 -0.65
H 1.75 0.23 0.97
H 1.91 2.05 -0.74
H 0.57 2.35 0.35
H 0.36 1.09 -2.39
H 0.71 3.50 -2.31
H -0.79 3.18 -2.84
H -2.08 1.22 -2.03
H -1.80 1.85 -0.41
H -2.26 -0.59 -0.33
H -0.93 -0.90 -1.44

Rotational constants (GHz): 3.693, 0.594, 0.534

COC[C@H]1CC[C@@H](OC(C)=O)CC1, C10H18O3

31
C10H18O3
C 4.12 1.03 -1.78
O 3.10 0.12 -1.43
C 2.36 0.56 -0.32
C 1.28 -0.45 0.00
C 0.53 -0.03 1.27
C -0.57 -1.03 1.61
C -1.53 -1.24 0.45
O -2.24 0.00 0.18
C -3.30 0.26 0.95
C -3.90 1.59 0.60
O -3.70 -0.47 1.83
C -0.80 -1.60 -0.82
C 0.31 -0.61 -1.16
H 4.64 0.63 -2.64
H 3.69 2.01 -2.04
H 4.82 1.17 -0.96
H 1.91 1.54 -0.54
H 3.03 0.69 0.54
H 1.77 -1.41 0.19
H 0.09 0.96 1.11
H 1.22 0.06 2.10
H -1.13 -0.71 2.49
H -0.13 -2.00 1.85
H -2.28 -1.99 0.71
H -3.96 1.71 -0.48
H -3.26 2.38 0.99
H -4.89 1.67 1.05
H -1.52 -1.68 -1.64
H -0.37 -2.60 -0.68
H -0.14 0.36 -1.39
H 0.85 -0.94 -2.05

Rotational constants (GHz): 1.795, 0.343, 0.333

COC[C@H]1CC[C@H](OC(C)=O)CC1, C10H18O3

31
C10H18O3
C 2.83 3.54 -2.04
O 1.89 2.50 -1.93
C 1.41 2.37 -0.61
C 0.41 1.24 -0.55
C 1.04 -0.09 -0.94
C 0.03 -1.23 -0.85
C -0.57 -1.31 0.54
O -1.55 -2.37 0.52
C -1.85 -2.93 1.70
C -2.90 -3.98 1.54
O -1.33 -2.61 2.75
C -1.22 0.00 0.94
C -0.21 1.14 0.85
H 3.15 3.59 -3.07
H 2.38 4.50 -1.76
H 3.69 3.36 -1.39
H 2.25 2.17 0.08
H 0.94 3.31 -0.29
H -0.39 1.47 -1.26
H 1.87 -0.30 -0.26
H 1.45 -0.03 -1.94
H 0.50 -2.19 -1.11
H -0.78 -1.07 -1.57
H 0.20 -1.58 1.26
H -3.08 -4.46 2.50
H -3.82 -3.52 1.19
H -2.59 -4.71 0.80
H -1.62 -0.08 1.95
H -2.05 0.19 0.26
H 0.59 0.97 1.58
H -0.69 2.08 1.12

Rotational constants (GHz): 2.812, 0.289, 0.275